**Geometry, computed (gas phase, Å, at the energy minimum)**

51
C17H29N3S2
H -5.919 -1.150 2.402
C -2.815 -2.784 2.560
H 1.889 -0.782 -0.487
C 0.389 2.153 -1.478
N 0.194 -4.630 0.161
C -2.654 -1.533 3.099
H 1.203 -4.734 0.141
H 1.493 -2.387 1.165
C -0.169 -3.217 0.056
C -3.868 -0.785 3.099
H 0.456 2.986 -3.991
H 0.456 -0.544 3.543
H -3.945 0.216 3.493
C 0.250 -2.617 -1.285
H -0.881 3.850 -3.206
C 0.548 0.069 0.954
H 3.308 1.252 0.174
C 1.564 1.230 -1.114
C 2.359 0.919 -2.381
H 2.694 1.851 -2.835
H -0.212 1.653 -2.242
H -0.071 0.965 1.040
H -0.166 -5.151 -0.629
H 3.239 0.319 -2.141
H 1.053 4.300 -0.090
H 1.990 2.267 0.770
H 1.757 0.370 -3.103
H 0.609 4.710 -3.640
C -0.245 -1.111 1.520
C -0.424 -0.890 2.999
C 0.572 4.522 -1.040
H -0.266 2.291 -0.609
H -1.235 -1.124 1.064
S -4.429 -3.046 2.051
H 0.987 5.455 -1.420
N -1.479 -1.042 3.698
H -0.503 4.672 -0.856
N 0.825 3.454 -1.989
H 2.950 2.793 -0.614
H -1.258 -3.159 0.125
C 0.214 3.764 -3.269
H -2.079 -3.566 2.475
C 1.043 -0.089 -0.487
C 2.504 1.927 -0.128
C -4.903 -1.477 2.542
C 0.407 -2.487 1.267
H 1.331 -2.720 -1.419
H 0.240 -3.137 2.127
H 1.425 0.233 1.588
S -0.195 -0.888 -1.571
H -0.234 -3.172 -2.091
SMILES: CN(C)CC(C)(C)[C@H]1C[C@H](/C=N\c2ccsc2)C[C@H](N)CS1